**Reaction energies (calculated, isolated molecules, 298.15 K, ±4 kJ/mol)**

| reaction | ΔH (kJ/mol) | Gibbs energy of reaction (kJ/mol) |
| --- | --- | --- |
| O=C(CS)c1cccc(F)c1 + chlorine (ClCl) → O=C(CS)c1cc(F)ccc1Cl + hydrogen chloride (Cl) | -103 | -100 |
| O=C(CS)c1cccc(F)c1 + hydrogen cyanide (C#N) → N#CC(O)(CS)c1cccc(F)c1 | -47 | 3 |
| O=C(CS)c1cccc(F)c1 + chlorine (ClCl) → O=C(CS)c1cc(F)cc(Cl)c1 + hydrogen chloride (Cl) | -118 | -115 |
| O=C(CS)c1cccc(F)c1 + nitric acid (O[N+](=O)[O-]) → O=C(CS)c1ccc([N+](=O)[O-])c(F)c1 + water (O) | -92 | -86 |
| O=C(CS)c1cccc(F)c1 + methanol (CO) → COC(O)(CS)c1cccc(F)c1 | -51 | 6 |
| O=C(CS)c1cccc(F)c1 + methylamine (CN) → CN=C(CS)c1cccc(F)c1 + water (O) | -2 | 4 |
| O=C(CS)c1cccc(F)c1 + methane (C) → CC(=O)c1cccc(F)c1 + methanethiol (CS) | 7 | -3 |
| O=C(CS)c1cccc(F)c1 + hydroxylamine (NO) → ON=C(CS)c1cccc(F)c1 + water (O) | -47 | -40 |
| O=C(C[N+](=O)[O-])c1cccc(-c2ccccc2)c1 + hydrogen ([H][H]) → O=[N+]([O-])CC(O)c1cccc(-c2ccccc2)c1 | -74 | -37 |
| O=C(C[N+](=O)[O-])c1cccc(-c2ccccc2)c1 + 3 hydrogen ([H][H]) → NCC(=O)c1cccc(-c2ccccc2)c1 + 2 water (O) | -452 | -440 |
| O=C(C[N+](=O)[O-])c1cccc(-c2ccccc2)c1 + methanol (CO) → COC(O)(C[N+](=O)[O-])c1cccc(-c2ccccc2)c1 | -54 | 3 |
| O=C(C[N+](=O)[O-])c1cccc(-c2ccccc2)c1 + chlorine (ClCl) → O=C(C[N+](=O)[O-])c1cc(Cl)cc(-c2ccccc2)c1 + hydrogen chloride (Cl) | -119 | -117 |
| O=C(C[N+](=O)[O-])c1cccc(-c2ccccc2)c1 + hydroxylamine (NO) → O=[N+]([O-])CC(=NO)c1cccc(-c2ccccc2)c1 + water (O) | -48 | -41 |
| O=C(C[N+](=O)[O-])c1cccc(-c2ccccc2)c1 + methane (C) → Cc1cccc(-c2ccccc2)c1 + O=CC[N+](=O)[O-] | 46 | 28 |
| O=C(C[N+](=O)[O-])c1cccc(-c2ccccc2)c1 + water (O) → O=[N+]([O-])CC(O)(O)c1cccc(-c2ccccc2)c1 | -34 | 17 |
| O=C(C[N+](=O)[O-])c1cccc(-c2ccccc2)c1 + chlorine (ClCl) → O=C(c1cccc(-c2ccccc2)c1)C(Cl)[N+](=O)[O-] + hydrogen chloride (Cl) | -92 | -88 |